## Bond lengths and angles (calculated, isolated molecules, atoms numbered as in the SMILES, hydrogens last)

### O=C(NCCl)Nc1ccc(F)cc1

bond: length (Å)
O1=C2: 1.211
C2-N3: 1.394
N3-C4: 1.417
C4-Cl5: 1.810
C2-N6: 1.370
N6-C7: 1.408
C7:C8: 1.396
C8:C9: 1.387
C9:C10: 1.382
C10-F11: 1.344
C10:C12: 1.381
C12:C13: 1.391
C13:C7: 1.395
N3-H14: 1.007
C4-H15: 1.083
C4-H16: 1.082
N6-H17: 1.005
C8-H18: 1.083
C9-H19: 1.079
C12-H20: 1.080
C13-H21: 1.076

angle: value (degrees)
O1-C2-N3: 122.1
O1-C2-N6: 125.2
N3-C2-N6: 112.7
C2-N3-C4: 117.7
N3-C4-Cl5: 113.0
C2-N6-C7: 127.2
N6-C7-C8: 117.1
N6-C7-C13: 123.3
C8-C7-C13: 119.6
C7-C8-C9: 120.8
C8-C9-C10: 118.5
C9-C10-F11: 119.0
C9-C10-C12: 121.8
F11-C10-C12: 119.2

### Nc1nc(O)c[nH]1

bond: length (Å)
N1-C2: 1.390
C2:N3: 1.313
N3:C4: 1.371
C4-O5: 1.351
C4:C6: 1.359
C6:N7: 1.399
N7:C2: 1.349
N1-H8: 1.008
N1-H9: 1.009
O5-H10: 0.961
C6-H11: 1.072
N7-H12: 1.002

angle: value (degrees)
N1-C2-N3: 125.5
N1-C2-N7: 122.2
N3-C2-N7: 112.2
C2-N3-C4: 104.6
N3-C4-O5: 120.7
N3-C4-C6: 112.1
O5-C4-C6: 127.3
C4-C6-N7: 103.8
C6-N7-C2: 107.3

### CC(=O)N[C@@H](CN)CCF

bond: length (Å)
C1-C2: 1.510
C2=O3: 1.220
C2-N4: 1.356
N4-C5: 1.449
C5-C6: 1.522
C6-N7: 1.466
C5-C8: 1.531
C8-C9: 1.509
C9-F10: 1.389
C1-H11: 1.086
C1-H12: 1.088
C1-H13: 1.089
N4-H14: 1.006
C5-H15: 1.089
C6-H16: 1.093
C6-H17: 1.089
N7-H18: 1.011
N7-H19: 1.010
C8-H20: 1.090
C8-H21: 1.094
C9-H22: 1.091
C9-H23: 1.089

angle: value (degrees)
C1-C2-O3: 122.0
C1-C2-N4: 115.6
O3-C2-N4: 122.4
C2-N4-C5: 122.1
N4-C5-C6: 107.9
N4-C5-C8: 110.2
C6-C5-C8: 113.8
C5-C6-N7: 110.3
C5-C8-C9: 114.2
C8-C9-F10: 110.2

### C(=C/[C@@H]1C[C@@H]1c1ccncc1)/c1ccccc1

bond: length (Å)
C1=C2: 1.340
C2-C3: 1.486
C3-C4: 1.498
C4-C5: 1.507
C5-C6: 1.480
C6:C7: 1.394
C7:C8: 1.388
C8:N9: 1.336
N9:C10: 1.335
C10:C11: 1.388
C1-C12: 1.470
C12:C13: 1.398
C13:C14: 1.390
C14:C15: 1.391
C15:C16: 1.391
C16:C17: 1.388
C5-C3: 1.525
C11:C6: 1.394
C17:C12: 1.398
C1-H18: 1.084
C2-H19: 1.085
C3-H20: 1.083
C4-H21: 1.081
C4-H22: 1.079
C5-H23: 1.082
C7-H24: 1.080
C8-H25: 1.083
C10-H26: 1.083
C11-H27: 1.082
C13-H28: 1.080
C14-H29: 1.081
C15-H30: 1.081
C16-H31: 1.081
C17-H32: 1.082

angle: value (degrees)
C2-C1-C12: 127.0
C1-C2-C3: 126.7
C2-C3-C4: 119.8
C2-C3-C5: 122.2
C4-C3-C5: 59.8
C3-C4-C5: 61.0
C4-C5-C6: 122.3
C4-C5-C3: 59.2
C6-C5-C3: 122.3
C5-C6-C7: 124.0
C5-C6-C11: 119.4
C7-C6-C11: 116.6
C6-C7-C8: 119.3
C7-C8-N9: 124.3